Calculated enthalpies of isomers (isolated molecules, 298.15 K, from a machine-learned potential, ±1.2 kJ/mol):

C11H20N2O3:

isomer,enthalpy above the lowest of these (kJ/mol)
CN/C(=C/[C@H]1CCC[C@@H](C(N)=O)O1)CCO,0.0
CN/C(=C\[C@H]1CCC[C@@H](C(N)=O)O1)CCO,4.9
CN/C(=C/[C@H]1CCC[C@H](C(N)=O)O1)CCO,7.5
CN/C(=C\[C@H]1CCC[C@H](C(N)=O)O1)CCO,15.6

C15H25N5:

isomer,enthalpy above the lowest of these (kJ/mol)
C[C@H]1[C@@H]2CC[C@H]2[C@H](CNCN)C[C@@H]1Nc1cnccn1,0.0
C[C@H]1[C@H]2CC[C@H]2[C@@H](CNCN)C[C@H]1Nc1cnccn1,1.9
C[C@H]1[C@H]2CC[C@@H]2[C@@H](CNCN)C[C@@H]1Nc1cnccn1,6.8
C[C@H]1[C@H]2CC[C@@H]2[C@H](CNCN)C[C@H]1Nc1cnccn1,14.6